**Tautomeric equilibria, computed (isolated molecules, 298.15 K, ±0.4 to 0.9 kcal/mol)**

tautomer A	tautomer B	ΔH (A to B) (kcal/mol)	ΔG (A to B) (kcal/mol)
C=CNCC1CCSC1	CC=NCC1CCSC1	-5.3	-6.2
CS(=O)(=O)C1CCC([N+](=O)[O-])C1	CS(=O)(=O)C1CCC(=[N+]([O-])O)C1	11.6	11.1
N#CCC(=O)C=CCC(=O)O	N#CC=C(O)CC=CC(=O)O	1.1	2.8
N#CCC(=O)C=CCC(=O)O	N#CC=C(O)C=CC=C(O)O	21.4	21.7
N#CCC(=O)C=CCC(=O)O	N#CCC(=O)C=CC=C(O)O	16.8	17.1
N#CCC(=O)C=CCC(=O)O	N#CCC(O)=CC=CC(=O)O	3.5	3.9
CC(=O)Oc1cccc(C(=O)CC(C)C)c1	C=C(O)Oc1cccc(C(O)=CC(C)C)c1	35.5	35.7
CC(=O)Oc1cccc(C(=O)CC(C)C)c1	CC(=O)Oc1cccc(C(O)=CC(C)C)c1	11.1	10.6
CC(=O)Oc1cccc(C(=O)CC(C)C)c1	C=C(O)Oc1cccc(C(=O)CC(C)C)c1	24.5	24.9
O=C(OCCO)c1cccc(S)c1	O=C(OCCO)C1=CC=CC(=S)C1	24.7	24.8
CN(C)C1CCC(C(=O)O)C1	CN(C)C1CCC(=C(O)O)C1	24.3	23.5
COCN(C)c1nn[nH]c1OC(F)(F)F	COCN(C)c1n[nH]nc1OC(F)(F)F	-6.9	-7.1
COCN(C)c1nn[nH]c1OC(F)(F)F	COCN(C)c1[nH]nnc1OC(F)(F)F	-3.6	-3.6
COC1(OC)CCSC(Cl)(CCCc2ncccn2)C1	COC1(OC)CCSC(Cl)(CCC=C2N=CC=CN2)C1	22.1	21.6